**Reaction enthalpies from bond strengths, calculated (gas phase, 298.15 K, bond dissociation enthalpies in kJ/mol, ±2 kJ/mol)**

C#CC(N)C(=O)OCCl + Cl -> NC(Cl)C(=O)OCCl + C#C
Broken: C-C in C#CC(N)C(=O)OCCl 425.4, Cl-H in Cl 431.1
Formed: C-Cl in NC(Cl)C(=O)OCCl 271.9, C-H in C#C 557.2
ΔH = 856.5 - 829.1 = 27.4 kJ/mol

C#CCOC(=O)C(O)Cl + C -> CCl + C#CCOC(=O)CO
Broken: Cl-C in C#CCOC(=O)C(O)Cl 288.9, C-H in C 438.0
Formed: Cl-C in CCl 349.7, C-H in C#CCOC(=O)CO 353.6
ΔH = 726.9 - 703.3 = 23.6 kJ/mol

CC(=O)Nc1nc(Br)co1 + N -> Nc1nc(Br)co1 + CC(N)=O
Broken: C-N in CC(=O)Nc1nc(Br)co1 496.8, N-H in N 448.6
Formed: C-N in Nc1nc(Br)co1 486.7, N-H in CC(N)=O 466.9
ΔH = 945.4 - 953.6 = -8.2 kJ/mol

CSCC=Cc1cccc(S)c1 + CCl -> CCSC + Sc1cccc(C=CCl)c1
Broken: C-C in CSCC=Cc1cccc(S)c1 395.7, C-Cl in CCl 349.7
Formed: C-C in CCSC 342.5, C-Cl in Sc1cccc(C=CCl)c1 394.7
ΔH = 745.4 - 737.2 = 8.2 kJ/mol

CP(C)Cc1cccc(B(O)O)c1 + Cl -> CP(C)Cc1ccc(Cl)c(B(O)O)c1 + [H][H]
Broken: C-H in CP(C)Cc1cccc(B(O)O)c1 462.7, Cl-H in Cl 431.1
Formed: C-Cl in CP(C)Cc1ccc(Cl)c(B(O)O)c1 403.3, H-H in [H][H] 435.4
ΔH = 893.8 - 838.7 = 55.1 kJ/mol